Enthalpies of isomers (computed, isolated molecules, 298.15 K)

C12H12ClF3 (±0.3 kcal/mol)

isomer: ΔH relative to the lowest isomer listed (kcal/mol)
FC(F)(F)c1ccc([C@@H]2CC[C@@H](Cl)C2)cc1: 0.2
FC(F)(F)c1ccc([C@@H]2CC[C@H](Cl)C2)cc1: 0.0

C10H11BrO2 (±0.6 kcal/mol)

CCCOC(=O)c1cccc(Br)c1: 0.3
CC(=O)OCCc1cccc(Br)c1: 0.0

C6H7F2NO2 (±0.5 kcal/mol)

COC(=O)/N=C/C=C/C(F)F: 19.4
NC(=O)/C=C\[C@@H](C=O)C(F)F: 6.1
NC(=O)/C=C/C(=O)CC(F)F: 0.0
NC(=O)CC(=O)/C=C/C(F)F: 1.5

C11H9NO (±0.2 kcal/mol)

O/N=C/c1cccc2ccccc12: 0.0
O/N=C\c1cccc2ccccc12: 2.2

C8H12N2O3S4 (±0.3 kcal/mol)

C[C@@]1(S(C)(=O)=O)OC[C@@H](Sc2cnsn2)CS1: 2.5
C[C@@]1(S(C)(=O)=O)OC[C@H](Sc2cnsn2)CS1: 0.0

C17H32BrNOSi (±0.3 kcal/mol)

C[Si](C)(C)[C@@H]1CC[C@@H]2C[C@@]3(Br)C[C@H](CN)CC[C@@]23[C@H]1CO: 0.0
C[Si](C)(C)[C@@H]1CC[C@H]2C[C@@]3(Br)C[C@H](CN)CC[C@@]23[C@@H]1CO: 9.2
C[Si](C)(C)[C@@H]1CC[C@@H]2C[C@@]3(Br)C[C@H](CN)CC[C@]23[C@H]1CO: 47.7
C[Si](C)(C)[C@@H]1CC[C@@H]2C[C@]3(Br)C[C@H](CN)CC[C@@]23[C@@H]1CO: 13.9

C6H7BO2 (±0.19 kcal/mol)

C#C/C=C\C=C\B(O)O: 0.1
C#C/C=C/C=C\B(O)O: 1.4
C#C/C=C/C=C/B(O)O: 0.0
C#C/C=C\C=C/B(O)O: 1.4

C9H11NSi (±0.5 kcal/mol)

N#CCc1cccc(C[SiH3])c1: 9.3
[SiH3]C=C=CCc1ccncc1: 45.3
N#CCCc1cccc([SiH3])c1: 10.4
Nc1ccc(CC#C[SiH3])cc1: 35.2
[SiH3]CC=C=Cc1ccncc1: 44.9
Nc1ccc(C2=C[C@@H]2[SiH3])cc1: 57.4
[SiH3][C@@H]1C=C(c2ccncc2)C1: 40.9
Cc1ccc([SiH2]CC#N)cc1: 0.0